Conformers (calculated, gas phase, atoms numbered as in the SMILES, hydrogens last, ±0.1 kcal/mol):

c1cnc(C[C@@H]2CCCCNC2)cn1

conformer: shape | relative energy (kcal/mol)
1: N3-C4-C5-C6 88°; C4-C5-C6-C7 75° | 0.00
2: N3-C4-C5-C6 -68°; C4-C5-C6-C7 -68° | 0.12
3: N3-C4-C5-C6 65°; C4-C5-C6-C7 -174° | 0.16
4: N3-C4-C5-C6 107°; C4-C5-C6-C7 -60° | 1.05
5: N3-C4-C5-C6 88°; C4-C5-C6-C7 60° | 1.09

c1cnc(C[C@@H]2CC[C@@]34OCOCC[C@@H]3CCNCC[C@@H]4C2)nn1

1: N3-C4-C5-C6 72°; C4-C5-C6-C7 -173°; C5 on C6 equatorial; O10 on C9 axial; C15 on C9 equatorial; C20 on C21 equatorial | 0.00
2: N3-C4-C5-C6 104°; C4-C5-C6-C7 -61°; C5 on C6 equatorial; O10 on C9 axial; C15 on C9 equatorial; C20 on C21 equatorial | 0.30
3: N3-C4-C5-C6 -111°; C4-C5-C6-C7 -178°; C5 on C6 equatorial; O10 on C9 axial; C15 on C9 equatorial; C20 on C21 equatorial | 0.34
4: N3-C4-C5-C6 93°; C4-C5-C6-C7 67°; C5 on C6 equatorial; O10 on C9 axial; C15 on C9 equatorial; C20 on C21 equatorial | 0.88
5: N3-C4-C5-C6 108°; C4-C5-C6-C7 -61°; C5 on C6 equatorial; O10 on C9 axial; C15 on C9 equatorial; C20 on C21 equatorial | 1.18

c1cnc(C[C@@H]2CC[C@@]34OCOCC[C@H]3CCNCC[C@H]4C2)nn1

1: N3-C4-C5-C6 71°; C4-C5-C6-C7 -174°; C5 on C6 equatorial; O10 on C9 axial; C15 on C9 equatorial; C20 on C21 axial | 0.00
2: N3-C4-C5-C6 -106°; C4-C5-C6-C7 -176°; C5 on C6 equatorial; O10 on C9 axial; C15 on C9 equatorial; C20 on C21 axial | 0.12
3: N3-C4-C5-C6 111°; C4-C5-C6-C7 -59°; C5 on C6 equatorial; O10 on C9 axial; C15 on C9 equatorial; C20 on C21 axial | 0.31
4: N3-C4-C5-C6 95°; C4-C5-C6-C7 73°; C5 on C6 equatorial; O10 on C9 axial; C15 on C9 equatorial; C20 on C21 axial | 1.35

c1cnc(C[C@@H]2CC[C@]34OCOCC[C@@H]3CCNCC[C@H]4C2)nn1

1: N3-C4-C5-C6 73°; C4-C5-C6-C7 177°; C5 on C6 axial; O10 on C9 axial; C15 on C9 equatorial; C20 on C21 equatorial | 0.00
2: N3-C4-C5-C6 -75°; C4-C5-C6-C7 -60°; C5 on C6 axial; O10 on C9 axial; C15 on C9 equatorial; C20 on C21 equatorial | 0.48
3: N3-C4-C5-C6 -74°; C4-C5-C6-C7 -63°; C5 on C6 axial; O10 on C9 axial; C15 on C9 equatorial; C20 on C21 equatorial | 0.72
4: N3-C4-C5-C6 101°; C4-C5-C6-C7 -64°; C5 on C6 axial; O10 on C9 axial; C15 on C9 equatorial; C20 on C21 equatorial | 0.87
5: N3-C4-C5-C6 101°; C4-C5-C6-C7 -62°; C5 on C6 axial; O10 on C9 axial; C15 on C9 equatorial; C20 on C21 equatorial | 1.04

C#CC[P@@](C)n1ncnc1SCNC(C)=O

1: C2-C3-P4-C5 71°; C3-P4-N6-N7 -52°; N9-C10-S11-C12 -7°; C10-S11-C12-N13 67°; S11-C12-N13-C14 86° | 0.00
2: C2-C3-P4-C5 69°; C3-P4-N6-N7 -51°; N9-C10-S11-C12 5°; C10-S11-C12-N13 -67°; S11-C12-N13-C14 -84° | 0.02
3: C2-C3-P4-C5 71°; C3-P4-N6-N7 -53°; N9-C10-S11-C12 8°; C10-S11-C12-N13 -68°; S11-C12-N13-C14 -88° | 0.06
4: C2-C3-P4-C5 70°; C3-P4-N6-N7 -51°; N9-C10-S11-C12 0°; C10-S11-C12-N13 67°; S11-C12-N13-C14 77° | 3.20
5: C2-C3-P4-C5 -160°; C3-P4-N6-N7 122°; N9-C10-S11-C12 -13°; C10-S11-C12-N13 -64°; S11-C12-N13-C14 -77° | 3.66

COC(=O)c1ccc2nc(C3CC3)[nH]c2c1

1: C1-O2-C3-O4 0°; O2-C3-C5-C6 0°; N9-C10-C11-C12 31° | 0.00
2: C1-O2-C3-O4 0°; O2-C3-C5-C6 179°; N9-C10-C11-C12 -34° | 0.27
3: C1-O2-C3-O4 0°; O2-C3-C5-C6 -180°; N9-C10-C11-C12 145° | 1.92